Bond dissociation enthalpies (calculated, isolated molecules, 298.15 K, some bonds left out, from a machine-learned potential, ±0.03 eV)

CS(=O)(=O)C1CC(Cc2ccccc2)CO1:

{"bond": "C-S", "radicals_formed": "[CH3] + O=[S](=O)C1CC(Cc2ccccc2)CO1", "bond_dissociation_enthalpy_ev": 3.078}
{"bond": "C-S", "radicals_formed": "C[S](=O)=O + [CH]1CC(Cc2ccccc2)CO1", "bond_dissociation_enthalpy_ev": 2.976}
{"bond": "C-C", "radicals_formed": "CS(=O)(=O)C1C[CH]CO1 + [CH2]c1ccccc1", "bond_dissociation_enthalpy_ev": 3.336}
{"bond": "C-C", "radicals_formed": "[CH2]C1COC(S(C)(=O)=O)C1 + [c]1ccccc1", "bond_dissociation_enthalpy_ev": 4.476}
{"bond": "C-H", "radicals_formed": "[CH2]S(=O)(=O)C1CC(Cc2ccccc2)CO1 + [H]", "bond_dissociation_enthalpy_ev": 4.561}
{"bond": "C-H", "radicals_formed": "CS(=O)(=O)[C]1CC(Cc2ccccc2)CO1 + [H]", "bond_dissociation_enthalpy_ev": 4.086}
{"bond": "C-H", "radicals_formed": "CS(=O)(=O)C1[CH]C(Cc2ccccc2)CO1 + [H]", "bond_dissociation_enthalpy_ev": 4.232}
{"bond": "C-H", "radicals_formed": "CS(=O)(=O)C1C[C](Cc2ccccc2)CO1 + [H]", "bond_dissociation_enthalpy_ev": 4.200}
{"bond": "C-H", "radicals_formed": "CS(=O)(=O)C1CC([CH]c2ccccc2)CO1 + [H]", "bond_dissociation_enthalpy_ev": 3.833}
{"bond": "C-H", "radicals_formed": "CS(=O)(=O)C1CC(Cc2[c]cccc2)CO1 + [H]", "bond_dissociation_enthalpy_ev": 4.876}
{"bond": "C-H", "radicals_formed": "CS(=O)(=O)C1CC(Cc2c[c]ccc2)CO1 + [H]", "bond_dissociation_enthalpy_ev": 4.883}
{"bond": "C-H", "radicals_formed": "CS(=O)(=O)C1CC(Cc2cc[c]cc2)CO1 + [H]", "bond_dissociation_enthalpy_ev": 4.901}
{"bond": "C-H", "radicals_formed": "CS(=O)(=O)C1CC(Cc2ccccc2)[CH]O1 + [H]", "bond_dissociation_enthalpy_ev": 4.161}

C=CCC(O)C=C:

{"bond": "C-C", "radicals_formed": "[CH]=C + [CH2]C(O)C=C", "bond_dissociation_enthalpy_ev": 4.429}
{"bond": "C-C", "radicals_formed": "[CH2]C=C + C=C[CH]O", "bond_dissociation_enthalpy_ev": 2.486}
{"bond": "C-O", "radicals_formed": "C=C[CH]CC=C + [OH]", "bond_dissociation_enthalpy_ev": 3.573}
{"bond": "C-C", "radicals_formed": "C=CC[CH]O + [CH]=C", "bond_dissociation_enthalpy_ev": 4.190}
{"bond": "C-H", "radicals_formed": "[CH]=CCC(O)C=C + [H]", "bond_dissociation_enthalpy_ev": 4.830}
{"bond": "C-H", "radicals_formed": "C=[C]CC(O)C=C + [H]", "bond_dissociation_enthalpy_ev": 4.678}
{"bond": "C-H", "radicals_formed": "C=C[CH]C(O)C=C + [H]", "bond_dissociation_enthalpy_ev": 3.798}
{"bond": "C-H", "radicals_formed": "C=CC[C](O)C=C + [H]", "bond_dissociation_enthalpy_ev": 3.486}
{"bond": "O-H", "radicals_formed": "C=CCC([O])C=C + [H]", "bond_dissociation_enthalpy_ev": 4.653}
{"bond": "C-H", "radicals_formed": "C=[C]C(O)CC=C + [H]", "bond_dissociation_enthalpy_ev": 4.719}
{"bond": "C-H", "radicals_formed": "[CH]=CC(O)CC=C + [H]", "bond_dissociation_enthalpy_ev": 4.846}

c1cnc2nocc2c1:

{"bond": "C-H", "radicals_formed": "[c]1cnc2nocc2c1 + [H]", "bond_dissociation_enthalpy_ev": 4.954}
{"bond": "C-H", "radicals_formed": "[c]1ccc2conc2n1 + [H]", "bond_dissociation_enthalpy_ev": 4.604}
{"bond": "C-H", "radicals_formed": "[c]1onc2ncccc12 + [H]", "bond_dissociation_enthalpy_ev": 5.116}
{"bond": "C-H", "radicals_formed": "[c]1ccnc2nocc12 + [H]", "bond_dissociation_enthalpy_ev": 4.873}

c1ncn(CCc2cnc3nc4c(nc3n2)CCC4)n1:

{"bond": "C-N", "radicals_formed": "C1=NC=N[N]1 + [CH2]Cc1cnc2nc3c(nc2n1)CCC3", "bond_dissociation_enthalpy_ev": 4.313}
{"bond": "C-C", "radicals_formed": "[CH2]n1cncn1 + [CH2]c1cnc2nc3c(nc2n1)CCC3", "bond_dissociation_enthalpy_ev": 3.280}
{"bond": "C-C", "radicals_formed": "[CH2]Cn1cncn1 + [c]1cnc2nc3c(nc2n1)CCC3", "bond_dissociation_enthalpy_ev": 4.457}
{"bond": "C-H", "radicals_formed": "[c]1ncn(CCc2cnc3nc4c(nc3n2)CCC4)n1 + [H]", "bond_dissociation_enthalpy_ev": 5.130}
{"bond": "C-H", "radicals_formed": "[c]1ncnn1CCc1cnc2nc3c(nc2n1)CCC3 + [H]", "bond_dissociation_enthalpy_ev": 5.174}
{"bond": "C-H", "radicals_formed": "[CH](Cc1cnc2nc3c(nc2n1)CCC3)n1cncn1 + [H]", "bond_dissociation_enthalpy_ev": 4.158}
{"bond": "C-H", "radicals_formed": "[CH](Cn1cncn1)c1cnc2nc3c(nc2n1)CCC3 + [H]", "bond_dissociation_enthalpy_ev": 3.879}
{"bond": "C-H", "radicals_formed": "[c]1nc2nc3c(nc2nc1CCn1cncn1)CCC3 + [H]", "bond_dissociation_enthalpy_ev": 4.605}
{"bond": "C-H", "radicals_formed": "[CH]1CCc2nc3ncc(CCn4cncn4)nc3nc21 + [H]", "bond_dissociation_enthalpy_ev": 3.712}
{"bond": "C-H", "radicals_formed": "[CH]1Cc2nc3ncc(CCn4cncn4)nc3nc2C1 + [H]", "bond_dissociation_enthalpy_ev": 4.231}
{"bond": "C-H", "radicals_formed": "[CH]1CCc2nc3nc(CCn4cncn4)cnc3nc21 + [H]", "bond_dissociation_enthalpy_ev": 3.715}

CS(=O)c1ccc(-c2ccc(C(F)(F)F)cc2)o1:

{"bond": "C-S", "radicals_formed": "[CH3] + O=[S]c1ccc(-c2ccc(C(F)(F)F)cc2)o1", "bond_dissociation_enthalpy_ev": 2.198}
{"bond": "C-S", "radicals_formed": "C[S]=O + FC(F)(F)c1ccc(-c2cc[c]o2)cc1", "bond_dissociation_enthalpy_ev": 3.028}
{"bond": "C-C", "radicals_formed": "CS(=O)c1cc[c]o1 + FC(F)(F)c1cc[c]cc1", "bond_dissociation_enthalpy_ev": 5.552}
{"bond": "C-C", "radicals_formed": "CS(=O)c1ccc(-c2cc[c]cc2)o1 + F[C](F)F", "bond_dissociation_enthalpy_ev": 4.800}
{"bond": "C-F", "radicals_formed": "CS(=O)c1ccc(-c2ccc([C](F)F)cc2)o1 + [F]", "bond_dissociation_enthalpy_ev": 5.084}
{"bond": "C-H", "radicals_formed": "[CH2]S(=O)c1ccc(-c2ccc(C(F)(F)F)cc2)o1 + [H]", "bond_dissociation_enthalpy_ev": 4.453}
{"bond": "C-H", "radicals_formed": "CS(=O)c1[c]cc(-c2ccc(C(F)(F)F)cc2)o1 + [H]", "bond_dissociation_enthalpy_ev": 5.248}
{"bond": "C-H", "radicals_formed": "CS(=O)c1c[c]c(-c2ccc(C(F)(F)F)cc2)o1 + [H]", "bond_dissociation_enthalpy_ev": 5.186}
{"bond": "C-H", "radicals_formed": "CS(=O)c1ccc(-c2[c]cc(C(F)(F)F)cc2)o1 + [H]", "bond_dissociation_enthalpy_ev": 4.921}
{"bond": "C-H", "radicals_formed": "CS(=O)c1ccc(-c2c[c]c(C(F)(F)F)cc2)o1 + [H]", "bond_dissociation_enthalpy_ev": 4.957}

C=CCOC(=O)CO:

{"bond": "C-C", "radicals_formed": "[CH]=C + [CH2]OC(=O)CO", "bond_dissociation_enthalpy_ev": 4.337}
{"bond": "C-O", "radicals_formed": "[CH2]C=C + [O]C(=O)CO", "bond_dissociation_enthalpy_ev": 3.346}
{"bond": "C-O", "radicals_formed": "C=CC[O] + O=[C]CO", "bond_dissociation_enthalpy_ev": 4.409}
{"bond": "C-C", "radicals_formed": "C=CCO[C]=O + [CH2]O", "bond_dissociation_enthalpy_ev": 3.939}
{"bond": "C-O", "radicals_formed": "[CH2]C(=O)OCC=C + [OH]", "bond_dissociation_enthalpy_ev": 3.946}
{"bond": "C-H", "radicals_formed": "[CH]=CCOC(=O)CO + [H]", "bond_dissociation_enthalpy_ev": 4.832}
{"bond": "C-H", "radicals_formed": "C=[C]COC(=O)CO + [H]", "bond_dissociation_enthalpy_ev": 4.774}
{"bond": "C-H", "radicals_formed": "C=C[CH]OC(=O)CO + [H]", "bond_dissociation_enthalpy_ev": 3.637}
{"bond": "C-H", "radicals_formed": "C=CCOC(=O)[CH]O + [H]", "bond_dissociation_enthalpy_ev": 3.676}
{"bond": "O-H", "radicals_formed": "C=CCOC(=O)C[O] + [H]", "bond_dissociation_enthalpy_ev": 4.756}

CC(=O)COC(=O)C(N)C(C)=O:

{"bond": "C-C", "radicals_formed": "[CH3] + CC(=O)C(N)C(=O)OC[C]=O", "bond_dissociation_enthalpy_ev": 3.757}
{"bond": "C-C", "radicals_formed": "C[C]=O + [CH2]OC(=O)C(N)C(C)=O", "bond_dissociation_enthalpy_ev": 3.621}
{"bond": "C-O", "radicals_formed": "CC(=O)C[O] + CC(=O)C(N)[C]=O", "bond_dissociation_enthalpy_ev": 4.377}
{"bond": "C-N", "radicals_formed": "CC(=O)[CH]C(=O)OCC(C)=O + [NH2]", "bond_dissociation_enthalpy_ev": 3.475}
{"bond": "C-C", "radicals_formed": "CC(=O)COC(=O)[CH]N + C[C]=O", "bond_dissociation_enthalpy_ev": 2.773}
{"bond": "C-C", "radicals_formed": "CC(=O)COC(=O)C(N)[C]=O + [CH3]", "bond_dissociation_enthalpy_ev": 3.788}
{"bond": "C-H", "radicals_formed": "[CH2]C(=O)COC(=O)C(N)C(C)=O + [H]", "bond_dissociation_enthalpy_ev": 4.199}
{"bond": "C-H", "radicals_formed": "CC(=O)[CH]OC(=O)C(N)C(C)=O + [H]", "bond_dissociation_enthalpy_ev": 3.993}
{"bond": "C-H", "radicals_formed": "CC(=O)COC(=O)[C](N)C(C)=O + [H]", "bond_dissociation_enthalpy_ev": 3.119}
{"bond": "N-H", "radicals_formed": "CC(=O)COC(=O)C([NH])C(C)=O + [H]", "bond_dissociation_enthalpy_ev": 4.445}
{"bond": "C-H", "radicals_formed": "[CH2]C(=O)C(N)C(=O)OCC(C)=O + [H]", "bond_dissociation_enthalpy_ev": 4.197}

Oc1cccc2ccc(-c3ccccc3)cc12:

{"bond": "C-O", "radicals_formed": "[OH] + [c]1cccc2ccc(-c3ccccc3)cc12", "bond_dissociation_enthalpy_ev": 4.856}
{"bond": "C-C", "radicals_formed": "Oc1cccc2cc[c]cc12 + [c]1ccccc1", "bond_dissociation_enthalpy_ev": 5.132}
{"bond": "O-H", "radicals_formed": "[O]c1cccc2ccc(-c3ccccc3)cc12 + [H]", "bond_dissociation_enthalpy_ev": 3.517}
{"bond": "C-H", "radicals_formed": "Oc1[c]ccc2ccc(-c3ccccc3)cc12 + [H]", "bond_dissociation_enthalpy_ev": 4.923}
{"bond": "C-H", "radicals_formed": "Oc1c[c]cc2ccc(-c3ccccc3)cc12 + [H]", "bond_dissociation_enthalpy_ev": 4.891}
{"bond": "C-H", "radicals_formed": "Oc1cc[c]c2ccc(-c3ccccc3)cc12 + [H]", "bond_dissociation_enthalpy_ev": 4.941}
{"bond": "C-H", "radicals_formed": "Oc1cccc2[c]cc(-c3ccccc3)cc12 + [H]", "bond_dissociation_enthalpy_ev": 4.904}
{"bond": "C-H", "radicals_formed": "Oc1cccc2c[c]c(-c3ccccc3)cc12 + [H]", "bond_dissociation_enthalpy_ev": 4.874}
{"bond": "C-H", "radicals_formed": "Oc1cccc2ccc(-c3[c]cccc3)cc12 + [H]", "bond_dissociation_enthalpy_ev": 4.869}
{"bond": "C-H", "radicals_formed": "Oc1cccc2ccc(-c3c[c]ccc3)cc12 + [H]", "bond_dissociation_enthalpy_ev": 4.880}
{"bond": "C-H", "radicals_formed": "Oc1cccc2ccc(-c3cc[c]cc3)cc12 + [H]", "bond_dissociation_enthalpy_ev": 4.897}
{"bond": "C-H", "radicals_formed": "Oc1cccc2ccc(-c3ccccc3)[c]c12 + [H]", "bond_dissociation_enthalpy_ev": 4.853}